**Proton affinity by substituent (computed, gas phase, 298.15 K, from a machine-learned potential, ±0.6 kcal/mol)**

| substituent | molecule | product | proton affinity (kcal/mol) |
| --- | --- | --- | --- |
| methoxy | COc1cccc(S(=O)(=O)NCSC)c1 | COc1cccc(S(=O)(=[OH+])NCSC)c1 | 203.7 |
| amino | CSCNS(=O)(=O)c1cccc(N)c1 | CSCNS(=O)(=[OH+])c1cccc(N)c1 | 204.3 |
| carboxy | CSCNS(=O)(=O)c1cccc(C(=O)O)c1 | CSCNS(=O)(=[OH+])c1cccc(C(=O)O)c1 | 199.3 |
| methyl | CSCNS(=O)(=O)c1cccc(C)c1 | CSCNS(=O)(=[OH+])c1cccc(C)c1 | 203.8 |
| acetamido | CSCNS(=O)(=O)c1cccc(NC(C)=O)c1 | CSCNS(=O)(=[OH+])c1cccc(NC(C)=O)c1 | 202.3 |
| methoxycarbonyl | COC(=O)c1cccc(S(=O)(=O)NCSC)c1 | COC(=O)c1cccc(S(=O)(=[OH+])NCSC)c1 | 199.7 |
| vinyl | C=Cc1cccc(S(=O)(=O)NCSC)c1 | C=Cc1cccc(S(=O)(=[OH+])NCSC)c1 | 202.1 |
| tert-butyl | CSCNS(=O)(=O)c1cccc(C(C)(C)C)c1 | CSCNS(=O)(=[OH+])c1cccc(C(C)(C)C)c1 | 199.6 |
| cyano | CSCNS(=O)(=O)c1cccc(C#N)c1 | CSCNS(=O)(=[OH+])c1cccc(C#N)c1 | 193.2 |
| fluoro | CSCNS(=O)(=O)c1cccc(F)c1 | CSCNS(=O)(=[OH+])c1cccc(F)c1 | 199.3 |
| H | CSCNS(=O)(=O)c1ccccc1 | CSCNS(=O)(=[OH+])c1ccccc1 | 201.3 |
| nitro | CSCNS(=O)(=O)c1cccc([N+](=O)[O-])c1 | CSCNS(=O)(=[OH+])c1cccc([N+](=O)[O-])c1 | 194.1 |